# Acidities, calculated (isolated molecules, 298.15 K, from a machine-learned potential, ±2 kJ/mol)

## CC(=O)N1CCOC([N+](=O)[O-])C1

ion formed: atom, deprotonation enthalpy (kJ/mol)
- CC(=O)N1CCO[C-]([N+](=O)[O-])C1: C, 1464
- [CH2-]C(=O)N1CCOC([N+](=O)[O-])C1: C, 1531

## COP(=O)(OC)OCC(=O)OCC(N)=O

- COP(=O)(OC)OCC(=O)OCC([NH-])=O: N, 1474
- COP(=O)(OC)O[CH-]C(=O)OCC(N)=O: C, 1479
- COP(=O)(OC)OCC(=O)O[CH-]C(N)=O: C, 1539